# Calculated vibrations (gas phase, harmonic)

## CO[C@@H]1CC[C@@H](OCS[C@H]2C[C@@H](O)CC[C@@H](C(N)=O)C2)C1, C15H27NO4S

Vibrational wavenumbers, cm⁻¹: 17, 27, 39, 51, 58, 72, 82, 94, 127, 139, 152, 176, 202, 208, 225, 237, 251, 274, 288, 306, 320, 339, 350, 373, 383, 392, 410, 427, 443, 458, 470, 502, 523, 579, 611, 658, 662, 701, 729, 741, 769, 782, 809, 841, 853, 862, 875, 901, 916, 927, 945, 956, 977, 978, 990, 1018, 1026, 1035, 1062, 1076, 1083, 1092, 1095, 1110, 1116, 1137, 1156, 1160, 1186, 1192, 1196, 1213, 1219, 1221, 1233, 1252, 1260, 1284, 1291, 1294, 1310, 1314, 1323, 1330, 1335, 1337, 1349, 1359, 1368, 1373, 1380, 1384, 1391, 1394, 1404, 1408, 1428, 1440, 1469, 1475, 1479, 1482, 1483, 1488, 1493, 1499, 1502, 1508, 1518, 1640, 1764, 2995, 2999, 3000, 3010, 3016, 3022, 3029, 3030, 3035, 3053, 3057, 3060, 3066, 3068, 3070, 3074, 3081, 3100, 3112, 3120, 3122, 3124, 3140, 3144, 3565, 3702, 3842
Zero-point energy: 263.8 kcal/mol
Entropy at 298.15 K (vibrations below 60 cm^-1 counted as 60): 649.1 J/(mol K)
Rotational constants (GHz): 0.379, 0.195, 0.159

## CO[C@H]1CC[C@@H](OCc2cnco2)C[C@H]1OC, C12H19NO4

Vibrational wavenumbers, cm⁻¹: 16, 40, 44, 76, 88, 100, 107, 138, 172, 184, 200, 224, 260, 269, 310, 336, 338, 359, 390, 400, 470, 494, 574, 602, 657, 660, 692, 796, 802, 850, 856, 863, 917, 932, 936, 950, 958, 967, 994, 1023, 1041, 1067, 1085, 1117, 1128, 1136, 1147, 1152, 1163, 1171, 1183, 1184, 1194, 1227, 1234, 1240, 1250, 1259, 1285, 1288, 1305, 1340, 1352, 1363, 1367, 1382, 1398, 1399, 1404, 1418, 1422, 1478, 1481, 1486, 1490, 1496, 1504, 1505, 1510, 1516, 1529, 1551, 1657, 2956, 2997, 3003, 3007, 3020, 3033, 3038, 3053, 3058, 3059, 3068, 3091, 3099, 3108, 3113, 3137, 3138, 3274, 3285
Zero-point energy: 193.7 kcal/mol
Entropy at 298.15 K (vibrations below 60 cm^-1 counted as 60): 551.7 J/(mol K)
Rotational constants (GHz): 1.101, 0.190, 0.182

## CO[C@@H]1CC[C@H](P(C)C)N1, C7H16NOP

Vibrational wavenumbers, cm⁻¹: 48, 61, 123, 152, 179, 184, 207, 222, 225, 258, 299, 319, 396, 422, 490, 544, 640, 688, 726, 740, 816, 829, 870, 871, 902, 925, 944, 962, 970, 991, 1046, 1073, 1122, 1141, 1181, 1185, 1225, 1238, 1275, 1300, 1306, 1321, 1332, 1355, 1372, 1391, 1437, 1463, 1469, 1471, 1478, 1484, 1486, 1495, 1500, 1524, 2988, 2995, 3007, 3025, 3035, 3056, 3068, 3069, 3114, 3122, 3125, 3126, 3132, 3135, 3142, 3593
Zero-point energy: 143.5 kcal/mol
Entropy at 298.15 K (vibrations below 60 cm^-1 counted as 60): 449.4 J/(mol K)
Rotational constants (GHz): 1.705, 0.809, 0.693

## CO[C@@H]1CC[C@H](S(=O)(=O)[C@H]2CCc3ncncc3C2)C1, C14H20N2O3S

Vibrational wavenumbers, cm⁻¹: 21, 33, 44, 67, 76, 96, 123, 133, 160, 193, 205, 230, 237, 259, 270, 275, 305, 320, 376, 416, 444, 460, 485, 491, 517, 530, 549, 579, 606, 632, 657, 724, 742, 757, 804, 834, 866, 890, 904, 911, 930, 947, 949, 962, 990, 1008, 1024, 1030, 1041, 1082, 1089, 1112, 1117, 1148, 1160, 1165, 1171, 1174, 1186, 1195, 1205, 1223, 1223, 1235, 1255, 1269, 1273, 1282, 1285, 1296, 1300, 1319, 1329, 1338, 1348, 1365, 1369, 1374, 1383, 1394, 1407, 1437, 1475, 1482, 1484, 1488, 1495, 1496, 1502, 1510, 1512, 1518, 1605, 1627, 2960, 3001, 3034, 3038, 3050, 3056, 3059, 3061, 3065, 3069, 3083, 3098, 3103, 3118, 3118, 3121, 3128, 3144, 3150, 3192
Zero-point energy: 210.8 kcal/mol
Entropy at 298.15 K (vibrations below 60 cm^-1 counted as 60): 581.1 J/(mol K)
Rotational constants (GHz): 0.600, 0.158, 0.142